## Computed conformers of CC(C)C[C@H](O)CC1CC1 (isolated molecules, atoms numbered as in the SMILES, hydrogens last, ±0.4 kJ/mol)

| conformer | shape | energy above the lowest (kJ/mol) |
| --- | --- | --- |
| 1 | C1-C2-C4-C5 179°; C2-C4-C5-O6 -55°; C4-C5-O6-H21 -169°; C4-C5-C7-C8 -178°; C5-C7-C8-C9 -88° | 0.00 |
| 2 | C1-C2-C4-C5 179°; C2-C4-C5-O6 -55°; C4-C5-O6-H21 176°; C4-C5-C7-C8 180°; C5-C7-C8-C9 148° | 3.23 |
| 3 | C1-C2-C4-C5 175°; C2-C4-C5-O6 -57°; C4-C5-O6-H21 -177°; C4-C5-C7-C8 -67°; C5-C7-C8-C9 -79° | 5.51 |
| 4 | C1-C2-C4-C5 68°; C2-C4-C5-O6 -75°; C4-C5-O6-H21 -169°; C4-C5-C7-C8 180°; C5-C7-C8-C9 -88° | 5.77 |
| 5 | C1-C2-C4-C5 -61°; C2-C4-C5-O6 -61°; C4-C5-O6-H21 55°; C4-C5-C7-C8 59°; C5-C7-C8-C9 -94° | 7.84 |